Computed positions (Å), relaxed molecules. Atoms in no particular order

27
C11H11N3OS
C -0.620 0.787 1.575
N 0.881 -1.195 -1.558
N 3.041 1.096 -2.828
H 1.238 -2.026 1.238
H -0.294 0.258 -3.859
H 0.061 -1.522 -1.061
H -0.502 -2.887 2.772
C -1.594 0.310 2.439
C -2.564 -1.517 3.754
C 2.209 0.687 -2.137
C 0.440 -1.376 1.568
N -3.380 -1.923 4.467
S -0.436 1.219 -1.663
H 2.407 -0.031 0.369
C -0.533 -1.864 2.429
C 0.404 -0.051 1.126
O -0.202 2.599 -1.184
H -1.193 1.789 -3.796
H -0.650 1.815 1.239
H -2.384 0.960 2.788
C -1.554 -1.019 2.865
C -0.303 1.268 -3.452
H 0.593 1.819 -3.729
C 1.113 0.202 -1.300
C 1.454 0.462 0.179
H 1.587 1.536 0.303
H 0.781 -1.396 -2.543

Bonds of each atom but hydrogen, with their lengths:
C1: C8 1.387, C16 1.397, H19 1.082
N2: H6 1.013, C24 1.439, H27 1.010
N3: C10 1.156
C8: C1 1.387, H20 1.081, C21 1.396
C9: N12 1.157, C21 1.435
C10: N3 1.156, C24 1.462
C11: H4 1.081, C15 1.388, C16 1.397
N12: C9 1.157
S13: O17 1.479, C22 1.795, C24 1.888
C15: H7 1.079, C11 1.388, C21 1.395
C16: C1 1.397, C11 1.397, C25 1.504
O17: S13 1.479
C21: C8 1.396, C9 1.435, C15 1.395
C22: H5 1.089, S13 1.795, H18 1.087, H23 1.088
C24: N2 1.439, C10 1.462, S13 1.888, C25 1.540
C25: H14 1.090, C16 1.504, C24 1.540, H26 1.089

Double bond: S13=O17
Triple bonds: N3#C10, C9#N12
Aromatic bonds: C1:C8, C1:C16, C8:C21, C11:C15, C11:C16, C15:C21

SMILES: C[S@](=O)[C@@](N)(C#N)Cc1ccc(C#N)cc1

Atoms in the order of the SMILES: C22, S13, O17, C24, N2, C10, N3, C25, C16, C1, C8, C21, C9, N12, C15, C11


21
C9H9NO2
C 1.772 0.700 1.302
H -0.357 -1.940 1.312
C 1.256 -0.567 1.587
C 0.026 -0.955 1.078
H -3.025 -1.652 -1.911
H 3.609 0.369 2.096
C -2.255 -0.928 -1.677
H 1.821 -1.245 2.213
C 1.019 1.565 0.505
H -2.680 -1.038 0.452
C -0.716 -0.097 0.270
H 3.446 1.846 1.351
C -0.209 1.170 -0.005
C -2.029 -0.544 -0.264
H -0.784 1.848 -0.618
C -1.133 -0.852 -2.650
O -2.711 0.323 -1.154
N 2.979 1.116 1.861
H 1.397 2.557 0.292
O -0.936 -1.713 -3.474
H -0.490 0.037 -2.568

Bonds of each atom but hydrogen, with their lengths:
C1: C3 1.397, C9 1.397, N18 1.394
C3: C1 1.397, C4 1.387, H8 1.082
C4: H2 1.082, C3 1.387, C11 1.393
C7: H5 1.083, C14 1.482, C16 1.487, O17 1.431
C9: C1 1.397, C13 1.387, H19 1.083
C11: C4 1.393, C13 1.392, C14 1.486
C13: C9 1.387, C11 1.392, H15 1.080
C14: C7 1.482, H10 1.087, C11 1.486, O17 1.417
C16: C7 1.487, O20 1.208, H21 1.100
O17: C7 1.431, C14 1.417
N18: C1 1.394, H6 1.005, H12 1.006
O20: C16 1.208

Double bond: C16=O20
Aromatic bonds: C1:C3, C1:C9, C3:C4, C4:C11, C9:C13, C11:C13

SMILES: Nc1ccc([C@H]2O[C@H]2C=O)cc1

Atoms in the order of the SMILES: N18, C1, C9, C13, C11, C14, O17, C7, C16, O20, C4, C3


23
C10H11NO
C -1.257 0.065 1.124
C -3.095 -0.709 -0.300
H -4.229 -2.303 0.287
C 2.432 1.151 -1.576
H -1.844 0.909 -0.803
H 0.223 1.022 2.297
H 3.872 -0.357 -2.085
O -1.439 -0.785 2.002
H -2.937 -1.817 1.376
C -2.066 0.154 -0.065
H -0.460 2.057 1.028
C 1.670 -0.547 0.485
N -3.467 -1.702 0.521
C -0.110 1.051 1.261
C 2.692 -0.917 -0.378
H -3.676 -0.615 -1.208
H 3.190 -1.868 -0.247
C 3.076 -0.069 -1.413
C 1.407 1.519 -0.709
C 1.016 0.677 0.329
H 0.909 2.471 -0.839
H 1.365 -1.210 1.284
H 2.725 1.818 -2.375

Bonds of each atom but hydrogen, with their lengths:
C1: O8 1.236, C10 1.441, C14 1.519
C2: C10 1.363, N13 1.341, H16 1.082
C4: C18 1.389, C19 1.392, H23 1.081
O8: C1 1.236
C10: C1 1.441, C2 1.363, H5 1.079
C12: C15 1.388, C20 1.397, H22 1.082
N13: C2 1.341, H3 0.998, H9 1.012
C14: C1 1.519, H6 1.089, H11 1.090, C20 1.509
C15: C12 1.388, H17 1.081, C18 1.392
C18: C4 1.389, H7 1.081, C15 1.392
C19: C4 1.392, C20 1.393, H21 1.082
C20: C12 1.397, C14 1.509, C19 1.393

Double bonds: C1=O8, C2=C10
Aromatic bonds: C4:C18, C4:C19, C12:C15, C12:C20, C15:C18, C19:C20

SMILES: N/C=C\C(=O)Cc1ccccc1

Atoms in the order of the SMILES: N13, C2, C10, C1, O8, C14, C20, C12, C15, C18, C4, C19


23
C8H11NO3
H -0.609 -2.447 1.632
H -1.439 1.934 -0.435
H -0.843 3.175 -1.554
H -1.795 0.366 -2.366
H 2.964 -3.015 3.357
H 1.980 0.290 -0.465
C 0.507 1.570 -1.236
C 1.001 -2.647 3.011
C 0.073 -1.795 2.172
H 2.658 -1.814 2.132
C -1.987 2.044 -3.610
C -0.890 2.103 -1.358
C 0.938 0.574 -0.452
O -1.129 -0.161 0.526
H 1.242 2.032 -1.885
H -0.517 -1.164 2.834
C 0.074 -0.192 0.463
O 0.531 -3.425 3.817
O 0.825 -0.992 1.259
H -1.807 3.101 -3.756
H -2.498 1.512 -4.399
N 2.324 -2.475 2.806
C -1.604 1.425 -2.495

Bonds of each atom but hydrogen, with their lengths:
C7: C12 1.500, C13 1.339, H15 1.084
C8: C9 1.514, O18 1.215, N22 1.350
C9: H1 1.087, C8 1.514, H16 1.088, O19 1.430
C11: H20 1.082, H21 1.080, C23 1.332
C12: H2 1.087, H3 1.091, C7 1.500, C23 1.504
C13: H6 1.080, C7 1.339, C17 1.473
O14: C17 1.205
C17: C13 1.473, O14 1.205, O19 1.356
O18: C8 1.215
O19: C9 1.430, C17 1.356
N22: H5 1.002, C8 1.350, H10 1.001
C23: H4 1.084, C11 1.332, C12 1.504

Double bonds: C7=C13, C8=O18, C11=C23, O14=C17

SMILES: C=CC/C=C\C(=O)OCC(N)=O

Atoms in the order of the SMILES: C11, C23, C12, C7, C13, C17, O14, O19, C9, C8, N22, O18